Bond lengths and angles, computed (isolated molecules, atoms numbered as in the SMILES, hydrogens last)

O=C[C@H](CO)[C@]1(B(O)O)CSC[C@](O)(/C=N/O)C1:

bond: length (Å)
O1=C2: 1.210
C2-C3: 1.511
C3-C4: 1.524
C4-O5: 1.420
C3-C6: 1.567
C6-B7: 1.600
B7-O8: 1.364
B7-O9: 1.375
C6-C10: 1.536
C10-S11: 1.813
S11-C12: 1.799
C12-C13: 1.536
C13-O14: 1.420
C13-C15: 1.501
C15=N16: 1.271
N16-O17: 1.401
C13-C18: 1.527
C18-C6: 1.545
C2-H19: 1.103
C3-H20: 1.096
C4-H21: 1.086
C4-H22: 1.092
O5-H23: 0.960
O8-H24: 0.958
O9-H25: 0.958
C10-H26: 1.089
C10-H27: 1.092
C12-H28: 1.090
C12-H29: 1.090
O14-H30: 0.970
C15-H31: 1.087
O17-H32: 0.960
C18-H33: 1.092
C18-H34: 1.091

angle: value (degrees)
O1-C2-C3: 123.5
C2-C3-C4: 109.4
C2-C3-C6: 112.4
C4-C3-C6: 113.2
C3-C4-O5: 111.7
C3-C6-B7: 106.8
C3-C6-C10: 109.1
C3-C6-C18: 107.1
B7-C6-C10: 113.3
B7-C6-C18: 109.1
C10-C6-C18: 111.1
C6-B7-O8: 120.2
C6-B7-O9: 115.9
O8-B7-O9: 123.9

O=C[C@H](CO)[C@]1(B(O)O)CSC[C@](O)(/C=N\O)C1:

bond: length (Å)
O1=C2: 1.212
C2-C3: 1.508
C3-C4: 1.526
C4-O5: 1.413
C3-C6: 1.562
C6-B7: 1.604
B7-O8: 1.357
B7-O9: 1.372
C6-C10: 1.534
C10-S11: 1.807
S11-C12: 1.806
C12-C13: 1.529
C13-O14: 1.422
C13-C15: 1.518
C15=N16: 1.275
N16-O17: 1.404
C13-C18: 1.532
C18-C6: 1.541
C2-H19: 1.102
C3-H20: 1.096
C4-H21: 1.089
C4-H22: 1.093
O5-H23: 0.961
O8-H24: 0.964
O9-H25: 0.960
C10-H26: 1.093
C10-H27: 1.090
C12-H28: 1.087
C12-H29: 1.089
O14-H30: 0.963
C15-H31: 1.084
O17-H32: 0.960
C18-H33: 1.089
C18-H34: 1.094

angle: value (degrees)
O1-C2-C3: 123.9
C2-C3-C4: 110.0
C2-C3-C6: 112.1
C4-C3-C6: 113.5
C3-C4-O5: 111.9
C3-C6-B7: 106.0
C3-C6-C10: 109.4
C3-C6-C18: 109.0
B7-C6-C10: 114.0
B7-C6-C18: 109.5
C10-C6-C18: 108.8
C6-B7-O8: 126.4
C6-B7-O9: 115.2
O8-B7-O9: 118.0

O=C[C@H](Cc1oncc1NO)C(=O)Nc1cncnc1:

bond: length (Å)
O1=C2: 1.208
C2-C3: 1.519
C3-C4: 1.529
C4-C5: 1.484
C5:O6: 1.355
O6:N7: 1.386
N7:C8: 1.308
C8:C9: 1.419
C9-N10: 1.406
N10-O11: 1.429
C3-C12: 1.533
C12=O13: 1.218
C12-N14: 1.356
N14-C15: 1.403
C15:C16: 1.392
C16:N17: 1.328
N17:C18: 1.334
C18:N19: 1.330
N19:C20: 1.334
C9:C5: 1.357
C20:C15: 1.394
C2-H21: 1.102
C3-H22: 1.095
C4-H23: 1.089
C4-H24: 1.092
C8-H25: 1.075
N10-H26: 1.015
O11-H27: 0.960
N14-H28: 1.012
C16-H29: 1.085
C18-H30: 1.081
C20-H31: 1.078

angle: value (degrees)
O1-C2-C3: 123.7
C2-C3-C4: 111.9
C2-C3-C12: 112.4
C4-C3-C12: 111.2
C3-C4-C5: 112.9
C4-C5-O6: 116.3
C4-C5-C9: 134.3
O6-C5-C9: 109.3
C5-O6-N7: 109.2
O6-N7-C8: 105.7
N7-C8-C9: 111.9
C8-C9-N10: 128.6
C8-C9-C5: 103.9
N10-C9-C5: 127.5

O=C[C@H](Cl)C(=O)[C@]1(Cl)NC[C@@](S)(Br)CS1:

bond: length (Å)
O1=C2: 1.201
C2-C3: 1.526
C3-Cl4: 1.788
C3-C5: 1.524
C5=O6: 1.203
C5-C7: 1.538
C7-Cl8: 1.911
C7-N9: 1.391
N9-C10: 1.452
C10-C11: 1.526
C11-S12: 1.811
C11-Br13: 1.952
C11-C14: 1.523
C14-S15: 1.810
S15-C7: 1.800
C2-H16: 1.098
C3-H17: 1.085
N9-H18: 1.012
C10-H19: 1.086
C10-H20: 1.095
S12-H21: 1.341
C14-H22: 1.088
C14-H23: 1.091

angle: value (degrees)
O1-C2-C3: 120.6
C2-C3-Cl4: 107.5
C2-C3-C5: 118.3
Cl4-C3-C5: 107.4
C3-C5-O6: 119.7
C3-C5-C7: 121.5
O6-C5-C7: 118.8
C5-C7-Cl8: 98.4
C5-C7-N9: 109.7
C5-C7-S15: 115.0
Cl8-C7-N9: 112.0
Cl8-C7-S15: 108.4
N9-C7-S15: 112.5
C7-N9-C10: 117.6

O=C[C@H](Cl)C(=O)[C@@]1(Cl)NC[C@@](S)(Br)CS1:

bond: length (Å)
O1=C2: 1.204
C2-C3: 1.522
C3-Cl4: 1.769
C3-C5: 1.529
C5=O6: 1.198
C5-C7: 1.536
C7-Cl8: 1.821
C7-N9: 1.431
N9-C10: 1.452
C10-C11: 1.531
C11-S12: 1.806
C11-Br13: 1.963
C11-C14: 1.525
C14-S15: 1.805
S15-C7: 1.808
C2-H16: 1.100
C3-H17: 1.089
N9-H18: 1.017
C10-H19: 1.088
C10-H20: 1.091
S12-H21: 1.339
C14-H22: 1.089
C14-H23: 1.093

angle: value (degrees)
O1-C2-C3: 122.8
C2-C3-Cl4: 108.4
C2-C3-C5: 110.1
Cl4-C3-C5: 111.2
C3-C5-O6: 123.0
C3-C5-C7: 115.2
O6-C5-C7: 121.8
C5-C7-Cl8: 102.8
C5-C7-N9: 110.4
C5-C7-S15: 107.7
Cl8-C7-N9: 107.8
Cl8-C7-S15: 110.9
N9-C7-S15: 116.4
C7-N9-C10: 115.4

O=C[C@H](Cl)[C@H](c1[nH]cc2ccccc12)C1CCCCC1:

bond: length (Å)
O1=C2: 1.203
C2-C3: 1.521
C3-Cl4: 1.793
C3-C5: 1.538
C5-C6: 1.493
C6:N7: 1.367
N7:C8: 1.366
C8:C9: 1.387
C9:C10: 1.421
C10:C11: 1.366
C11:C12: 1.429
C12:C13: 1.367
C13:C14: 1.421
C5-C15: 1.538
C15-C16: 1.528
C16-C17: 1.526
C17-C18: 1.523
C18-C19: 1.524
C19-C20: 1.524
C14:C6: 1.391
C20-C15: 1.530
C14:C9: 1.439
C2-H21: 1.103
C3-H22: 1.090
C5-H23: 1.095
N7-H24: 1.005
C8-H25: 1.075
C10-H26: 1.082
C11-H27: 1.081
C12-H28: 1.081
C13-H29: 1.082
C15-H30: 1.097
C16-H31: 1.093
C16-H32: 1.095
C17-H33: 1.091
C17-H34: 1.094
C18-H35: 1.094
C18-H36: 1.091
C19-H37: 1.094
C19-H38: 1.091
C20-H39: 1.096
C20-H40: 1.091

angle: value (degrees)
O1-C2-C3: 121.3
C2-C3-Cl4: 109.4
C2-C3-C5: 113.9
Cl4-C3-C5: 113.0
C3-C5-C6: 110.8
C3-C5-C15: 114.6
C6-C5-C15: 112.1
C5-C6-N7: 122.8
C5-C6-C14: 130.7
N7-C6-C14: 106.4
C6-N7-C8: 112.0
N7-C8-C9: 106.9
C8-C9-C10: 133.1
C8-C9-C14: 107.1